# Isomers (computed, isolated molecules, 298.15 K)

## C11H11NS (±0.01 eV)

isomer	enthalpy above the lowest of these (eV)
C#C[C@H](C=C)N/C=C\c1cccs1	0.000
C#C[C@H](C=C)N/C=C/c1cccs1	0.028

## C13H15N5O (±0.04 eV)

isomer	enthalpy above the lowest of these (eV)
O=C(n1cnc2nccnc21)[C@]12CCC[C@H]1CNC2	0.000
CCOCN(C)c1cncc2ncc3[nH]cnc3c12	0.457
O=C(Nc1ccc[nH]1)[C@H]1CCCc2ncnnc2C1	0.507
O[C@]12CCC[C@@H](/C=N/c3nc4nccnc4[nH]3)[C@H]1C2	0.892
CN(c1cccnn1)c1nncc2c1CCOCC2	2.462

## C5H8OS2 (±0.008 eV)

isomer	enthalpy above the lowest of these (eV)
C1SC[C@H]([C@@H]2CO2)S1	0.000
C1SC[C@H]([C@H]2CO2)S1	0.041

## C4H7FN2O3 (±0.02 eV)

isomer	enthalpy above the lowest of these (eV)
O=C(O)CNC(=O)NCF	0.000
NC(=O)CNC(=O)OCF	0.085
N[C@H](C(=O)O)C(=O)NCF	0.145
NC(=O)COC(=O)NCF	0.155
N[C@H](F)C(=O)NCC(=O)O	0.229
NC(=O)COC(=O)[C@H](N)F	0.488
NC(=O)[C@H](N)C(=O)OCF	0.490
CC(=O)N[C@H](F)C[N+](=O)[O-]	3.289
N=C(CCF)OC[N+](=O)[O-]	4.276
N=C(C[N+](=O)[O-])OCCF	4.430
O=[N+]([O-])N1CCO[C@H](F)C1	4.692
O=[N+]([O-])[C@H]1CN(F)CCO1	6.203

## C13H14O5 (±0.03 eV)

isomer	enthalpy above the lowest of these (eV)
CC(=O)OCC(=O)OC(=O)CCc1ccccc1	0.000
COc1ccc(/C=C/C(=O)OCCC(=O)O)cc1	0.731
COC(=O)[C@H]1COC(=O)[C@@H]1c1ccc(OC)cc1	0.786
COc1ccc(CC(=O)C(=O)CCC(=O)O)cc1	0.830
COc1ccc(/C(O)=C/C(=O)COC(C)=O)cc1	0.910
C=C[C@H](OC(=O)CC(=O)O)c1ccc(OC)cc1	1.056
COc1ccc(C(=O)/C=C/[C@H](O)OC(C)=O)cc1	1.288
COC(=O)COC(=O)/C=C/c1ccc(OC)cc1	1.289
COC(=O)/C(O)=C/C(=O)Cc1ccc(OC)cc1	1.314
COc1ccc([C@H](O)/C=C/C(=O)CC(=O)O)cc1	1.357
COC(=O)CC(=O)C(=O)Cc1ccc(OC)cc1	1.378
C=C[C@H](OC(=O)COc1ccccc1)C(=O)OC	1.597

## C7H12OS (±0.018 eV)

isomer	enthalpy above the lowest of these (eV)
C=CS[C@H](C=C)CCO	0.000
C=C[C@H](C)S/C=C/OC	0.170
C=CCS/C=C\COC	0.425

## C2H3FO3 (±0.013 eV)

isomer	enthalpy above the lowest of these (eV)
O=C(O)OCF	0.000
O=C(CF)OO	3.062
F[C@H]1OCOO1	3.485
F[C@H]1COOO1	5.684

## C8H17NO2S (±0.01 eV)

isomer	enthalpy above the lowest of these (eV)
CSC[C@H]1OCNC[C@@H]1CCO	0.000
CSC[C@H]1OCNC[C@H]1CCO	0.209